Reaction energies (calculated, isolated molecules, 298.15 K, ±3 kJ/mol)

| reaction | reaction enthalpy (kJ/mol) | Gibbs energy of reaction (kJ/mol) |
| --- | --- | --- |
| Cc1nc(C(C)(C)C)co1 + O[N+](=O)[O-] (nitric acid) ⇌ Cc1nc(C(C)(C)C)c([N+](=O)[O-])o1 + O (water) | -91 | -83 |
| Cc1nc(C(C)(C)C)co1 + ClCl (chlorine) ⇌ Cc1nc(C(C)(C)C)c(Cl)o1 + Cl (hydrogen chloride) | -100 | -97 |
| COCCC(=O)N=[N+]=[N-] ⇌ COCCN=C=O + N#N (nitrogen) | -229 | -275 |
| COCCC(=O)N=[N+]=[N-] + ClCl (chlorine) ⇌ [N-]=[N+]=NC(=O)CCOCCl + Cl (hydrogen chloride) | -133 | -131 |
| C=CCC=CCl + C (methane) ⇌ C=CCC (1-butene) + C=CCl (vinyl chloride) | 21 | 14 |
| C=CCC=CCl + ClCl (chlorine) ⇌ C=CC(Cl)C=CCl + Cl (hydrogen chloride) | -120 | -117 |
| N#CCC(=O)CC(=O)O + O (water) ⇌ NC(=O)CC(=O)CC(=O)O | -81 | -34 |
| N#CCC(=O)CC(=O)O + CN (methylamine) ⇌ CNC(=O)CC(=O)CC#N + O (water) | -35 | -33 |
| CC#CCCCBr ⇌ C=CCC#CC + Br (hydrogen bromide) | 75 | 30 |
| CC#CCCCBr + C (methane) ⇌ C#CC (propyne) + CCCCBr | 28 | 25 |
| CC(C)(C)c1nc([N+](=O)[O-])co1 + O[N+](=O)[O-] (nitric acid) ⇌ CC(C)(C)c1nc([N+](=O)[O-])c([N+](=O)[O-])o1 + O (water) | -60 | -55 |
| CC(C)(C)c1nc([N+](=O)[O-])co1 + ClCl (chlorine) ⇌ CC(C)(CCl)c1nc([N+](=O)[O-])co1 + Cl (hydrogen chloride) | -114 | -111 |